A relaxed molecule, calculated positions (Å). Atoms in the order of the SMILES, hydrogens last

CONC(=S)NF:

Positions:
C1 1.41 -0.43 -1.40
O2 1.35 -0.50 0.03
N3 0.32 0.28 0.49
C4 -0.87 -0.28 0.72
S5 -1.41 -1.75 0.23
N6 -1.72 0.50 1.53
F7 -1.35 1.88 1.49
H8 1.59 0.59 -1.73
H9 2.25 -1.06 -1.68
H10 0.49 -0.81 -1.83
H11 0.61 1.11 0.99
H12 -2.67 0.47 1.17